## Computed enthalpies of isomers of C11H12FNS (isolated molecules, 298.15 K, machine-learned potential, ±1 kJ/mol)

| isomer | relative enthalpy (kJ/mol) |
| --- | --- |
| C=C[C@@H](CF)S/C=C/c1ccncc1 | 0.0 |
| C=C[C@@H](CF)S/C=C\c1ccncc1 | 1.3 |